Conformers, computed (gas phase, atoms numbered as in the SMILES, hydrogens last, ±0.1 kcal/mol):

**CC(=O)COc1nc(O)no1**

conformer: shape | relative energy (kcal/mol)
1: C1-C2-C4-O5 -174°; C2-C4-O5-C6 71°; C4-O5-C6-N7 9°; N7-C8-O9-H17 -179° | 0.00
2: C1-C2-C4-O5 3°; C2-C4-O5-C6 82°; C4-O5-C6-N7 -2°; N7-C8-O9-H17 180° | 0.26
3: C1-C2-C4-O5 11°; C2-C4-O5-C6 -173°; C4-O5-C6-N7 1°; N7-C8-O9-H17 180° | 0.75
4: C1-C2-C4-O5 10°; C2-C4-O5-C6 79°; C4-O5-C6-N7 -2°; N7-C8-O9-H17 0° | 0.90
5: C1-C2-C4-O5 177°; C2-C4-O5-C6 -72°; C4-O5-C6-N7 -8°; N7-C8-O9-H17 1° | 1.04

**C=CCCSCc1ccncc1**

1: C1-C2-C3-C4 -116°; C2-C3-C4-S5 -178°; C3-C4-S5-C6 -68°; C4-S5-C6-C7 -56°; S5-C6-C7-C8 -66° | 0.00
2: C1-C2-C3-C4 117°; C2-C3-C4-S5 179°; C3-C4-S5-C6 -68°; C4-S5-C6-C7 -55°; S5-C6-C7-C8 -65° | 0.03
3: C1-C2-C3-C4 131°; C2-C3-C4-S5 -53°; C3-C4-S5-C6 -58°; C4-S5-C6-C7 -56°; S5-C6-C7-C8 -53° | 0.37
4: C1-C2-C3-C4 -116°; C2-C3-C4-S5 -177°; C3-C4-S5-C6 -178°; C4-S5-C6-C7 -62°; S5-C6-C7-C8 111° | 0.64
5: C1-C2-C3-C4 119°; C2-C3-C4-S5 177°; C3-C4-S5-C6 -178°; C4-S5-C6-C7 -62°; S5-C6-C7-C8 -68° | 0.76

**C1C[C@@H]2CC[C@@H]3CC[C@@]23CN1**

1: C4 on C3 axial; C8 on C9 axial; C6 on C9 equatorial | 0.00
2: differs in other angles | 4.50

**C1C[C@@H]2CC[C@@H]3CC[C@]23CN1**

1: C4 on C3 equatorial; C8 on C9 axial; C6 on C9 equatorial | 0.00
2: differs in other angles | 5.30

**c1cc2c(cc1CC[C@@H]1CO[C@H]3C[C@@H]13)NCCCN2**

1: C5-C6-C7-C8 108°; C6-C7-C8-C9 -60°; C7-C8-C9-C10 -71° | 0.00
2: C5-C6-C7-C8 -69°; C6-C7-C8-C9 -57°; C7-C8-C9-C10 -69° | 0.06
3: C5-C6-C7-C8 -104°; C6-C7-C8-C9 56°; C7-C8-C9-C10 179° | 0.14
4: C5-C6-C7-C8 74°; C6-C7-C8-C9 61°; C7-C8-C9-C10 -178° | 0.17
5: C5-C6-C7-C8 83°; C6-C7-C8-C9 177°; C7-C8-C9-C10 -177° | 0.73

**COC(=O)C/C=C/c1cccc(OC(C)=O)c1**

1: C1-O2-C3-O4 -1°; O2-C3-C5-C6 165°; C3-C5-C6-C7 -130°; C6-C7-C8-C9 168°; C11-C12-O13-C14 -62° | 0.00
2: C1-O2-C3-O4 0°; O2-C3-C5-C6 162°; C3-C5-C6-C7 -130°; C6-C7-C8-C9 166°; C11-C12-O13-C14 -73° | 0.04
3: C1-O2-C3-O4 0°; O2-C3-C5-C6 155°; C3-C5-C6-C7 -130°; C6-C7-C8-C9 170°; C11-C12-O13-C14 67° | 0.05
4: C1-O2-C3-O4 -1°; O2-C3-C5-C6 160°; C3-C5-C6-C7 -131°; C6-C7-C8-C9 -13°; C11-C12-O13-C14 121° | 0.10
5: C1-O2-C3-O4 0°; O2-C3-C5-C6 159°; C3-C5-C6-C7 -131°; C6-C7-C8-C9 -171°; C11-C12-O13-C14 102° | 0.38